Calculated forces (eV/Å, ±0.009) and positions (Å), distorted molecules. Atoms in the order of the SMILES, hydrogens last

**CC#CCC(=N)OCF**

Energy above the relaxed shape: 1.219 eV

{"atoms": ["C", "C", "C", "C", "C", "N", "O", "C", "F", "H", "H", "H", "H", "H", "H", "H", "H"],
 "forces": [[-2.135, -1.057, 0.094], [0.606, -2.937, -0.031], [-0.352, 3.258, 0.131], [2.908, 1.349, 4.491], [3.449, -1.163, -8.835], [-3.149, 1.383, 6.161], [-0.584, -1.248, 1.882], [4.171, -1.85, -1.154], [-2.923, -0.351, -0.64], [0.154, 0.271, 0.341], [1.934, 0.026, 0.661], [-0.23, -0.011, -1.619], [-1.746, -0.845, -2.743], [-1.019, 0.287, 0.051], [-0.224, 0.962, 0.341], [0.186, 0.24, 0.375], [-1.047, 1.686, 0.493]],
 "positions": [[0.252, 3.83, -0.03], [0.335, 2.388, -0.422], [0.442, 1.166, -0.662], [0.518, -0.268, -1.017], [-0.058, -1.128, 0.152], [-0.639, -0.815, 1.121], [0.106, -2.392, -0.319], [-0.479, -3.34, 0.595], [-1.72, -3.517, 0.29], [0.864, 4.401, -0.719], [-0.863, 4.089, -0.246], [0.492, 3.969, 1.074], [0.135, -0.467, -1.928], [1.609, -0.555, -1.082], [-0.63, 0.177, 1.202], [-0.391, -3.015, 1.612], [0.116, -4.322, 0.386]]}

**N#CCc1ccnc(C=O)n1**

Energy above the relaxed shape: 1.287 eV

{"atoms": ["N", "C", "C", "C", "C", "C", "N", "C", "C", "O", "N", "H", "H", "H", "H", "H"],
 "forces": [[0.025, -0.002, -0.017], [-0.016, 0.011, -0.002], [0.013, 0.026, -0.056], [-1.631, 0.394, 0.977], [1.12, -1.447, 0.628], [-4.322, 1.777, 1.796], [7.458, -3.965, -2.105], [-1.721, 1.43, -0.076], [-0.371, 0.341, -0.051], [-0.039, -0.021, 0.05], [0.262, 1.568, -1.957], [0.021, -0.008, 0.012], [0.004, -0.009, 0.002], [-0.007, 0.049, -0.049], [-0.842, -0.109, 0.851], [0.046, -0.034, 0.0]],
 "positions": [[-1.936, -1.465, 3.232], [-1.044, -1.469, 2.497], [0.061, -1.439, 1.544], [-0.086, -0.371, 0.486], [-1.154, 0.517, 0.432], [-1.143, 1.443, -0.6], [-0.357, 1.671, -1.535], [0.808, 0.59, -1.353], [1.9, 0.667, -2.383], [2.864, -0.053, -2.392], [0.902, -0.34, -0.406], [0.996, -1.275, 2.079], [0.145, -2.409, 1.054], [-1.953, 0.488, 1.157], [-1.938, 2.168, -0.708], [1.734, 1.454, -3.134]]}